## Computed geometry (isolated molecules, Å, at the energy minimum)

28
C9H17NO
H -1.4616 -1.5631 3.1633
H -1.7279 0.8402 -1.1614
N 0.9594 -0.3921 -1.4333
H -0.4969 -2.8211 2.3612
H 1.4168 -1.9771 -0.0798
H 1.9724 0.4451 0.2445
C -0.1742 0.7999 0.3621
C 0.6647 -1.6857 -0.8266
H -0.3878 3.4003 -1.5339
H -1.7909 2.1971 -0.0511
H -1.4493 -1.3799 -0.9200
C -0.7161 -0.5131 0.9033
H -0.9666 -2.5662 0.2817
C -0.4516 -1.8430 2.8467
H 1.8019 -0.4538 -1.9900
C 1.2434 2.0064 -1.1141
H 0.1865 -1.9195 3.7229
C 1.1290 0.6533 -0.4265
H -1.7433 -0.3641 1.2635
O 0.1070 -0.8546 2.0143
H 0.0343 1.4365 1.2248
H 0.6556 -2.4436 -1.6092
H 1.5959 2.7423 -0.3891
C -1.1144 1.5442 -0.6014
C -0.6988 -1.6067 -0.1614
H -0.3487 1.9958 -2.5857
C -0.1922 2.3297 -1.5628
H 1.9533 1.9928 -1.9421
SMILES: CO[C@@H]1CCN[C@H]2CCC[C@H]21

46
C16H25BrN2O2
H -1.1641 -2.5442 4.7197
H 3.6782 3.3113 -1.9125
C -1.6067 -0.6193 1.0537
C -0.7230 0.5752 1.4130
H -0.5551 3.4486 -1.2151
H -0.8816 1.4671 -4.0678
H 0.0866 -1.9794 2.6458
C -1.0879 -3.2545 3.8956
C 0.0081 -3.1517 -1.1215
C -1.9109 -1.4798 2.2826
H -2.0533 -0.8464 3.1568
C -0.8528 -2.5432 2.5729
H -0.2633 -3.9341 4.1090
H 0.2477 -1.9281 -2.9710
H 0.7010 2.8343 0.7788
O -0.6352 1.3449 0.2296
H 0.4237 -4.1113 -1.3792
H -2.5447 -0.1979 0.6855
N -0.6877 -1.0432 -1.2728
H 3.7933 1.5859 -0.3408
H -0.7152 -0.0767 -1.5655
C 1.5558 3.6037 -1.7075
H 2.6918 1.9654 -2.5061
C -0.0783 -2.0607 -1.9545
H 0.2591 0.2339 1.7453
H -1.1762 1.1703 2.2140
H 2.0117 0.7381 0.8670
C -0.6992 -3.5230 1.4091
N 2.9285 2.1056 -0.3918
H 1.4130 4.0619 -2.6865
H -1.6249 2.7553 -3.0946
H -1.5679 -4.1869 1.3843
C 0.5494 2.0780 -0.0009
H 1.6924 4.4080 -0.9825
C -0.5559 -2.7681 0.1280
C 2.7894 2.7153 -1.7098
H -0.0984 3.0523 -3.9578
H -2.0085 -3.8356 3.8631
Br -3.6789 -2.3150 2.0523
C -0.6785 2.3070 -3.4089
O 0.0297 1.8005 -2.2974
H 1.6543 0.4346 -0.8400
C 0.3200 2.7985 -1.3223
C 1.8092 1.2186 -0.0884
C -0.9702 -1.4638 0.0003
H 0.1755 -4.1515 1.5890
SMILES: CO[C@@H]1CCNC[C@@H]1OC[C@H]1c2[nH]ccc2C[C@H](C)[C@@H]1Br